Enthalpies of homolysis, computed (gas phase, 298.15 K, ±2 kJ/mol)

**c1ccc(CC2CCC(C3CC3)C2)cc1**

bond: radicals formed; enthalpy of homolysis (kJ/mol)
C-C: benzyl radical, [CH2]c1ccccc1 + [CH]1CCC(C2CC2)C1; 313
C-H: [CH](c1ccccc1)C1CCC(C2CC2)C1 + hydrogen atom, [H]; 370
C-H: c1ccc(CC2CC[C](C3CC3)C2)cc1 + hydrogen atom, [H]; 389
C-C: [CH]1CCC(Cc2ccccc2)C1 + [CH]1CC1; 398
C-H: c1ccc(C[C]2CCC(C3CC3)C2)cc1 + hydrogen atom, [H]; 399
C-H: [CH]1CC(C2CC2)CC1Cc1ccccc1 + hydrogen atom, [H]; 403
C-H: [CH]1CC(Cc2ccccc2)CC1C1CC1 + hydrogen atom, [H]; 403
C-H: [CH]1C(Cc2ccccc2)CCC1C1CC1 + hydrogen atom, [H]; 407
C-C: phenyl radical, [c]1ccccc1 + [CH2]C1CCC(C2CC2)C1; 432
C-H: c1ccc(CC2CCC([C]3CC3)C2)cc1 + hydrogen atom, [H]; 444
C-H: [CH]1CC1C1CCC(Cc2ccccc2)C1 + hydrogen atom, [H]; 455
C-H: [c]1cccc(CC2CCC(C3CC3)C2)c1 + hydrogen atom, [H]; 470
C-H: [c]1ccccc1CC1CCC(C2CC2)C1 + hydrogen atom, [H]; 471
C-H: [c]1ccc(CC2CCC(C3CC3)C2)cc1 + hydrogen atom, [H]; 472

**CC(C)CC=CCBr**

C-Br: [CH2]C=CCC(C)C + bromine atom, [Br]; 238
C-C: isopropyl radical, C[CH]C + [CH2]C=CCBr; 305
C-H: CC(C)[CH]C=CCBr + hydrogen atom, [H]; 356
C-H: CC(C)CC=C[CH]Br + hydrogen atom, [H]; 359
C-C: methyl radical, [CH3] + C[CH]CC=CCBr; 372
C-H: C[C](C)CC=CCBr + hydrogen atom, [H]; 407
C-C: [CH]=CCC(C)C + [CH2]Br; 425
C-H: [CH2]C(C)CC=CCBr + hydrogen atom, [H]; 426
C-C: [CH2]C(C)C + [CH]=CCBr; 429
C-H: CC(C)CC=[C]CBr + hydrogen atom, [H]; 452
C-H: CC(C)C[C]=CCBr + hydrogen atom, [H]; 454

**CS(=O)(=O)N1CC(c2ccccc2)CC1=O**

N-S: C[S](=O)=O + O=C1CC(c2ccccc2)C[N]1; 324
C-S: methyl radical, [CH3] + O=C1CC(c2ccccc2)CN1[S](=O)=O; 326
C-H: CS(=O)(=O)N1C[C](c2ccccc2)CC1=O + hydrogen atom, [H]; 357
C-H: CS(=O)(=O)N1CC(c2ccccc2)[CH]C1=O + hydrogen atom, [H]; 397
C-H: CS(=O)(=O)N1[CH]C(c2ccccc2)CC1=O + hydrogen atom, [H]; 400
C-C: CS(=O)(=O)N1C[CH]CC1=O + phenyl radical, [c]1ccccc1; 423
C-H: [CH2]S(=O)(=O)N1CC(c2ccccc2)CC1=O + hydrogen atom, [H]; 438
C-H: CS(=O)(=O)N1CC(c2[c]cccc2)CC1=O + hydrogen atom, [H]; 469
C-H: CS(=O)(=O)N1CC(c2c[c]ccc2)CC1=O + hydrogen atom, [H]; 472
C-H: CS(=O)(=O)N1CC(c2cc[c]cc2)CC1=O + hydrogen atom, [H]; 474

**CC(C)c1ccc2ccc(CO)cc2n1**

C-C: methyl radical, [CH3] + C[CH]c1ccc2ccc(CO)cc2n1; 319
C-O: [CH2]c1ccc2ccc(C(C)C)nc2c1 + hydroxyl radical, [OH]; 339
C-H: CC(C)c1ccc2ccc([CH]O)cc2n1 + hydrogen atom, [H]; 345
C-H: C[C](C)c1ccc2ccc(CO)cc2n1 + hydrogen atom, [H]; 359
C-C: isopropyl radical, C[CH]C + OCc1ccc2cc[c]nc2c1; 406
C-C: CC(C)c1ccc2cc[c]cc2n1 + [CH2]O; 417
C-H: [CH2]C(C)c1ccc2ccc(CO)cc2n1 + hydrogen atom, [H]; 426
O-H: CC(C)c1ccc2ccc(C[O])cc2n1 + hydrogen atom, [H]; 441
C-H: CC(C)c1c[c]c2ccc(CO)cc2n1 + hydrogen atom, [H]; 469
C-H: CC(C)c1[c]cc2ccc(CO)cc2n1 + hydrogen atom, [H]; 471
C-H: CC(C)c1ccc2[c]cc(CO)cc2n1 + hydrogen atom, [H]; 471
C-H: CC(C)c1ccc2c[c]c(CO)cc2n1 + hydrogen atom, [H]; 476
C-H: CC(C)c1ccc2ccc(CO)[c]c2n1 + hydrogen atom, [H]; 481

**CC(=O)CC(=O)N(C)CN(C)C**

C-N: [CH2]N(C)C(=O)CC(C)=O + C[N]C; 315
C-N: C[N]CN(C)C(=O)CC(C)=O + methyl radical, [CH3]; 331
C-C: [CH2]C(C)=O + CN(C)CN(C)[C]=O; 333
C-C: acetyl radical, C[C]=O + [CH2]C(=O)N(C)CN(C)C; 337
C-N: C[N]C(=O)CC(C)=O + [CH2]N(C)C; 359
C-C: methyl radical, [CH3] + CN(C)CN(C)C(=O)C[C]=O; 360
C-N: CC(=O)CC(=O)[N]CN(C)C + methyl radical, [CH3]; 372
C-H: CC(=O)CC(=O)N(C)[CH]N(C)C + hydrogen atom, [H]; 381
C-N: CC(=O)C[C]=O + C[N]CN(C)C; 388
C-H: [CH2]N(CN(C)C)C(=O)CC(C)=O + hydrogen atom, [H]; 388
C-H: [CH2]N(C)CN(C)C(=O)CC(C)=O + hydrogen atom, [H]; 390
C-H: CC(=O)[CH]C(=O)N(C)CN(C)C + hydrogen atom, [H]; 391
C-H: [CH2]C(=O)CC(=O)N(C)CN(C)C + hydrogen atom, [H]; 401

**C#CCC(O)CP(=O)(O)O**

C-C: C#C[CH2] + O=P(O)(O)C[CH]O; 317
C-C: C#CC[CH]O + [CH2]P(=O)(O)O; 380
C-H: C#C[CH]C(O)CP(=O)(O)O + hydrogen atom, [H]; 385
C-H: C#CC[C](O)CP(=O)(O)O + hydrogen atom, [H]; 396
C-P: C#CCC([CH2])O + O=[P](O)O; 401
C-O: C#CC[CH]CP(=O)(O)O + hydroxyl radical, [OH]; 414
C-H: C#CCC(O)[CH]P(=O)(O)O + hydrogen atom, [H]; 422
O-H: C#CCC([O])CP(=O)(O)O + hydrogen atom, [H]; 463
O-H: C#CCC(O)CP([O])(=O)O + hydrogen atom, [H]; 484
O-P: C#CCC(O)C[P](=O)O + hydroxyl radical, [OH]; 513
C-C: [C]#C + [CH2]C(O)CP(=O)(O)O; 532
C-H: [C]#CCC(O)CP(=O)(O)O + hydrogen atom, [H]; 557